# Computed reaction energies (isolated molecules, 298.15 K, machine-learned potential, ±0.9 kcal/mol)

{"reaction": "CS(=O)(=O)C=C=CCc1ccc(N)cc1 + Cl -> CS(=O)(=O)CC(Cl)=CCc1ccc(N)cc1", "type": "addition of hydrogen chloride to the C=C bond", "delta_h_kcal_per_mol": -26.3, "delta_g_kcal_per_mol": -14.9}
{"reaction": "CS(=O)(=O)C=C=CCc1ccc(N)cc1 + C=CC=C -> CS(=O)(=O)C=C1CC=CCC1Cc1ccc(N)cc1", "type": "Diels-Alder reaction with 1,3-butadiene", "delta_h_kcal_per_mol": -51.4, "delta_g_kcal_per_mol": -35.8}
{"reaction": "CS(=O)(=O)C=C=CCc1ccc(N)cc1 + O[N+](=O)[O-] -> CS(=O)(=O)C=C=CCc1ccc(N)c([N+](=O)[O-])c1 + O", "type": "nitration of the aromatic ring with nitric acid", "delta_h_kcal_per_mol": -32.2, "delta_g_kcal_per_mol": -30.0}
{"reaction": "CS(=O)(=O)C=C=CCc1ccc(N)cc1 + O[N+](=O)[O-] -> CS(=O)(=O)C=C=CCc1ccc(N)cc1[N+](=O)[O-] + O", "type": "nitration of the aromatic ring with nitric acid", "delta_h_kcal_per_mol": -26.4, "delta_g_kcal_per_mol": -24.7}
{"reaction": "CS(=O)C=C=CCO + C -> C=C=CS(C)=O + CCO", "type": "exchange of groups with methane", "delta_h_kcal_per_mol": 6.6, "delta_g_kcal_per_mol": 3.5}
{"reaction": "CS(=O)C=C=CCO + O -> CS(=O)C=CC(O)CO", "type": "addition of water to the C=C bond", "delta_h_kcal_per_mol": -22.2, "delta_g_kcal_per_mol": -10.2}
{"reaction": "CS(=O)C=C=CCO + [H][H] -> CS(=O)C=CCCO", "type": "hydrogenation of the C=C bond", "delta_h_kcal_per_mol": -39.3, "delta_g_kcal_per_mol": -31.1}
{"reaction": "CS(=O)C=C=CCO + C=CC=C -> CS(=O)C1CC=CCC1=CCO", "type": "Diels-Alder reaction with 1,3-butadiene", "delta_h_kcal_per_mol": -50.1, "delta_g_kcal_per_mol": -36.2}
{"reaction": "CS(=O)CC=C=Cc1ccc([N+](=O)[O-])cc1 + BrBr -> CS(=O)CC=C(Br)C(Br)c1ccc([N+](=O)[O-])cc1", "type": "addition of bromine to the C=C bond", "delta_h_kcal_per_mol": -33.9, "delta_g_kcal_per_mol": -21.7}
{"reaction": "CS(=O)CC=C=Cc1ccc([N+](=O)[O-])cc1 + Cl -> CS(=O)CC(Cl)C=Cc1ccc([N+](=O)[O-])cc1", "type": "addition of hydrogen chloride to the C=C bond", "delta_h_kcal_per_mol": -22.6, "delta_g_kcal_per_mol": -11.9}
{"reaction": "CS(=O)CC=C=Cc1ccc([N+](=O)[O-])cc1 + ClCl -> O=[N+]([O-])c1ccc(C=C=CCS(=O)CCl)cc1 + Cl", "type": "chlorination of a saturated carbon", "delta_h_kcal_per_mol": -24.3, "delta_g_kcal_per_mol": -23.6}
{"reaction": "CS(=O)CC=C=Cc1ccc([N+](=O)[O-])cc1 + C -> C=C=Cc1ccc([N+](=O)[O-])cc1 + CCS(C)=O", "type": "exchange of groups with methane", "delta_h_kcal_per_mol": 5.2, "delta_g_kcal_per_mol": 2.1}